Reaction enthalpies from bond strengths (computed, gas phase, 298.15 K, bond dissociation enthalpies in kJ/mol, ±2 kJ/mol)

CC#CCCC(C)Br + S -> CC#CCCC(S)Br + C; broken C-C in CC#CCCC(C)Br 378, S-H in S 380; formed C-S in CC#CCCC(S)Br 304, C-H in C 438; ΔH 758 - 742 = 16 kJ/mol

CC(=O)CCC(C)Br + Br -> BrBr + CCCCC(C)=O; broken Br-C in CC(=O)CCC(C)Br 305, Br-H in Br 365; formed Br-Br in BrBr 192, C-H in CCCCC(C)=O 414; ΔH 670 - 606 = 64 kJ/mol

CC(Br)CCC(=O)O + BrBr -> CC(Br)Br + O=C(O)CCBr; broken C-C in CC(Br)CCC(=O)O 377, Br-Br in BrBr 192; formed C-Br in CC(Br)Br 275, C-Br in O=C(O)CCBr 294; ΔH 569 - 569 = 0 kJ/mol